Electron affinities of radicals, computed (isolated molecules, 298.15 K, ±2 kJ/mol)

radical: anion; electron affinity (kJ/mol)
- CC(=O)CC(C)CC[NH]: CC(=O)CC(C)CC[NH-]; 121.6
- COc1cccc(C(=O)O[CH]C#N)c1: COc1cccc(C(=O)O[CH-]C#N)c1; 180.7
- CC(=O)[CH]C(C)CCN: CC(=O)[CH-]C(C)CCN; 202.8
- [CH2]C(=O)c1cccc(Cc2ccccc2)n1: [CH2-]C(=O)c1cccc(Cc2ccccc2)n1; 203.0
- [CH2]C(=O)CC(C)CCN: [CH2-]C(=O)CC(C)CCN; 204.8